# Conformers of CC(=O)C[C@H]1CC[C@@H](Cc2ccccc2)CC1 (calculated, gas phase, atoms numbered as in the SMILES, hydrogens last, machine-learned potential, ±0.1 kcal/mol)

conformer: shape | energy above the lowest (kcal/mol)
1: C1-C2-C4-C5 -58°; C2-C4-C5-C6 178°; C7-C8-C9-C10 -59°; C8-C9-C10-C11 105°; C4 on C5 equatorial; C9 on C8 axial | 0.00
2: C1-C2-C4-C5 -179°; C2-C4-C5-C6 -63°; C7-C8-C9-C10 -61°; C8-C9-C10-C11 107°; C4 on C5 equatorial; C9 on C8 axial | 0.22
3: C1-C2-C4-C5 106°; C2-C4-C5-C6 -56°; C7-C8-C9-C10 -175°; C8-C9-C10-C11 73°; C4 on C5 equatorial; C9 on C8 axial | 0.80
4: C1-C2-C4-C5 85°; C2-C4-C5-C6 -67°; C7-C8-C9-C10 -59°; C8-C9-C10-C11 106°; C4 on C5 equatorial; C9 on C8 axial | 2.02
5: C1-C2-C4-C5 -77°; C2-C4-C5-C6 87°; C7-C8-C9-C10 -172°; C8-C9-C10-C11 76°; C4 on C5 equatorial; C9 on C8 axial | 2.33